Calculated bond lengths and angles (gas phase, atoms numbered as in the SMILES, hydrogens last)

CO/C(Cc1ccccc1)=N\CP(C)C:

bond: length (Å)
C1-O2: 1.422
O2-C3: 1.362
C3-C4: 1.503
C4-C5: 1.513
C5:C6: 1.394
C6:C7: 1.390
C7:C8: 1.391
C8:C9: 1.390
C9:C10: 1.391
C3=N11: 1.270
N11-C12: 1.450
C12-P13: 1.856
P13-C14: 1.836
P13-C15: 1.836
C10:C5: 1.393
C1-H16: 1.088
C1-H17: 1.085
C1-H18: 1.090
C4-H19: 1.091
C4-H20: 1.088
C6-H21: 1.082
C7-H22: 1.081
C8-H23: 1.081
C9-H24: 1.081
C10-H25: 1.083
C12-H26: 1.092
C12-H27: 1.091
C14-H28: 1.089
C14-H29: 1.090
C14-H30: 1.089
C15-H31: 1.089
C15-H32: 1.091
C15-H33: 1.090

angle: value (degrees)
C1-O2-C3: 119.2
O2-C3-C4: 119.0
O2-C3-N11: 121.0
C4-C3-N11: 119.9
C3-C4-C5: 112.9
C4-C5-C6: 120.4
C4-C5-C10: 120.6
C6-C5-C10: 118.9
C5-C6-C7: 120.5
C6-C7-C8: 120.3
C7-C8-C9: 119.6
C8-C9-C10: 120.0
C9-C10-C5: 120.7
C3-N11-C12: 118.4

CCCCCOC(F)(F)F:

bond: length (Å)
C1-C2: 1.521
C2-C3: 1.522
C3-C4: 1.522
C4-C5: 1.508
C5-O6: 1.443
O6-C7: 1.334
C7-F8: 1.340
C7-F9: 1.321
C7-F10: 1.340
C1-H11: 1.090
C1-H12: 1.090
C1-H13: 1.089
C2-H14: 1.093
C2-H15: 1.093
C3-H16: 1.091
C3-H17: 1.094
C4-H18: 1.092
C4-H19: 1.093
C5-H20: 1.089
C5-H21: 1.090

angle: value (degrees)
C1-C2-C3: 112.4
C2-C3-C4: 112.5
C3-C4-C5: 113.5
C4-C5-O6: 107.3
C5-O6-C7: 115.1
O6-C7-F8: 112.7
O6-C7-F9: 108.6
O6-C7-F10: 112.7
F8-C7-F9: 108.1
F8-C7-F10: 106.3
F9-C7-F10: 108.1

COC[C@H](C=O)OC(F)(F)F:

bond: length (Å)
C1-O2: 1.411
O2-C3: 1.403
C3-C4: 1.509
C4-C5: 1.522
C5=O6: 1.203
C4-O7: 1.434
O7-C8: 1.339
C8-F9: 1.340
C8-F10: 1.317
C8-F11: 1.338
C1-H12: 1.093
C1-H13: 1.085
C1-H14: 1.093
C3-H15: 1.095
C3-H16: 1.096
C4-H17: 1.090
C5-H18: 1.100

angle: value (degrees)
C1-O2-C3: 111.6
O2-C3-C4: 107.8
C3-C4-C5: 109.7
C3-C4-O7: 107.9
C5-C4-O7: 110.4
C4-C5-O6: 121.2
C4-O7-C8: 114.8
O7-C8-F9: 112.3
O7-C8-F10: 108.6
O7-C8-F11: 112.4
F9-C8-F10: 108.6
F9-C8-F11: 106.4
F10-C8-F11: 108.4

CC(=O)OC(=O)CC(=O)OC(F)(F)F:

bond: length (Å)
C1-C2: 1.491
C2=O3: 1.197
C2-O4: 1.376
O4-C5: 1.377
C5=O6: 1.192
C5-C7: 1.511
C7-C8: 1.501
C8=O9: 1.191
C8-O10: 1.377
O10-C11: 1.375
C11-F12: 1.321
C11-F13: 1.320
C11-F14: 1.319
C1-H15: 1.089
C1-H16: 1.083
C1-H17: 1.087
C7-H18: 1.089
C7-H19: 1.087

angle: value (degrees)
C1-C2-O3: 126.9
C1-C2-O4: 109.9
O3-C2-O4: 123.2
C2-O4-C5: 122.6
O4-C5-O6: 118.2
O4-C5-C7: 119.2
O6-C5-C7: 122.6
C5-C7-C8: 114.7
C7-C8-O9: 127.5
C7-C8-O10: 108.4
O9-C8-O10: 124.0
C8-O10-C11: 117.9
O10-C11-F12: 111.8
O10-C11-F13: 111.9